Bond lengths and angles, calculated (gas phase, atoms numbered as in the SMILES, hydrogens last):

C#C[C@H]1CCC[C@H]2CCCC[C@@H]21

bond: length (Å)
C1#C2: 1.206
C2-C3: 1.464
C3-C4: 1.534
C4-C5: 1.522
C5-C6: 1.523
C6-C7: 1.524
C7-C8: 1.526
C8-C9: 1.524
C9-C10: 1.524
C10-C11: 1.524
C11-C12: 1.526
C12-C3: 1.538
C12-C7: 1.532

angle: value (degrees)
C1-C2-C3: 177.9
C2-C3-C4: 110.1
C2-C3-C12: 111.5
C4-C3-C12: 111.4
C3-C4-C5: 111.2
C4-C5-C6: 110.7
C5-C6-C7: 111.5
C6-C7-C8: 111.6
C6-C7-C12: 111.4
C8-C7-C12: 110.5
C7-C8-C9: 111.9
C8-C9-C10: 110.7
C9-C10-C11: 111.1
C10-C11-C12: 111.6

C#C[C@H]1CCC[C@@H]2CCCC[C@@H]21

bond: length (Å)
C1#C2: 1.206
C2-C3: 1.461
C3-C4: 1.530
C4-C5: 1.535
C5-C6: 1.540
C6-C7: 1.526
C7-C8: 1.530
C8-C9: 1.523
C9-C10: 1.523
C10-C11: 1.522
C11-C12: 1.529
C12-C3: 1.553
C12-C7: 1.540

angle: value (degrees)
C1-C2-C3: 178.6
C2-C3-C4: 112.1
C2-C3-C12: 110.9
C4-C3-C12: 111.5
C3-C4-C5: 110.1
C4-C5-C6: 112.1
C5-C6-C7: 109.8
C6-C7-C8: 114.6
C6-C7-C12: 109.3
C8-C7-C12: 111.9
C7-C8-C9: 113.7
C8-C9-C10: 109.8
C9-C10-C11: 109.7
C10-C11-C12: 113.0